Conformers, calculated (gas phase, atoms numbered as in the SMILES, hydrogens last, machine-learned potential, ±0.1 kcal/mol)

N#CC[C@H]1O[C@@H]1C(F)(F)F:

conformer	shape	ΔE (kcal/mol)
1	C2-C3-C4-O5 -162°; O5-C6-C7-F8 -46°	0.00
2	C2-C3-C4-O5 82°; O5-C6-C7-F8 76°	0.43

N#CC[C@H]1O[C@@H]1C1CC1:

conformer	shape	ΔE (kcal/mol)
1	C2-C3-C4-O5 -163°; O5-C6-C7-C8 47°	0.00
2	C2-C3-C4-O5 -162°; O5-C6-C7-C8 169°	0.59
3	C2-C3-C4-O5 81°; O5-C6-C7-C8 -23°	0.62
4	C2-C3-C4-O5 -162°; O5-C6-C7-C8 -64°	1.10
5	C2-C3-C4-O5 81°; O5-C6-C7-C8 168°	1.31

N#CC[C@H]1O[C@H]1CC#N:

conformer	shape	ΔE (kcal/mol)
1	C2-C3-C4-O5 82°; O5-C6-C7-C8 148°	0.00
2	C2-C3-C4-O5 -153°; O5-C6-C7-C8 -80°	0.02
3	C2-C3-C4-O5 -165°; O5-C6-C7-C8 164°	0.43
4	C2-C3-C4-O5 84°; O5-C6-C7-C8 -84°	1.37